Computed imine formation with methylamine with CN by substituent (gas phase, 298.15 K, ±0.5 kcal/mol)

substituent: molecule | product | reaction enthalpy (kcal/mol)
- cyanomethyl: CSCC(=O)CC#N | CN=C(CC#N)CSC + O | -1.4
- 2-thienyl: CSCC(=O)c1cccs1 | CN=C(CSC)c1cccs1 + O | 0.0
- dimethylphosphino: CSCC(=O)P(C)C | CN=C(CSC)P(C)C + O | -1.6
- propargyl: C#CCC(=O)CSC | C#CCC(CSC)=NC + O | -1.1
- cyclopropyl: CSCC(=O)C1CC1 | CN=C(CSC)C1CC1 + O | 3.3
- vinyl: C=CC(=O)CSC | C=CC(CSC)=NC + O | -0.7
- H: CSCC=O | CN=CCSC + O | -5.4